**Reaction energies (computed, gas phase, 298.15 K, machine-learned potential, ±0.6 kcal/mol)**

reaction	heat of reaction (kcal/mol)	Gibbs energy of reaction (kcal/mol)
OC(O)(S)COC(F)(F)F → OC(S)=COC(F)(F)F + O (water)	16.5	4.8
OC(O)CC1CC1 + ClCl (chlorine) → OC(O)C(Cl)C1CC1 + Cl (hydrogen chloride)	-30.6	-30.0
OC(O)CC1CCC1 + C (methane) → CC(O)O + CC1CCC1 (methylcyclobutane)	2.6	0.7
OC(O)CC1CO1 + ClCl (chlorine) → OC(O)(Cl)CC1CO1 + Cl (hydrogen chloride)	-33.5	-32.8
OC(O)CS + C (methane) → CC(O)O + CS (methanethiol)	5.2	2.7
OC(O)Cc1ccc(F)cc1 + C (methane) → CCc1ccc(F)cc1 + OCO	9.0	6.8
OC(O)Cc1ccco1 + ClCl (chlorine) → OC(O)Cc1occc1Cl + Cl (hydrogen chloride)	-26.6	-26.0
OC(O)Cc1cccs1 + O[N+](=O)[O-] (nitric acid) → O=[N+]([O-])c1ccc(CC(O)O)s1 + O (water)	-26.7	-25.4
OCCC(O)(O)Cc1ccc(Cl)cc1 → OCC=C(O)Cc1ccc(Cl)cc1 + O (water)	16.7	4.9
OCCCC(O)(O)c1ccncc1 → C=CCC(O)(O)c1ccncc1 + O (water)	9.2	-2.5
C#CC(O)(CC(F)F)OC + C (methane) → C#C (acetylene) + COC(C)(O)CC(F)F	-0.9	-0.1
C#CC(O)(CC1CO1)OC + ClCl (chlorine) → C#CC(O)(CC1CO1)OCCl + Cl (hydrogen chloride)	-29.6	-28.5